Reaction enthalpies from bond strengths, calculated (isolated molecules, 298.15 K, bond dissociation enthalpies in kcal/mol, ±0.4 kcal/mol):

CC(C=O)C=O + hydrogen sulfide (S) → CC(S)C=O + formaldehyde (C=O): ΔH 8.9 kcal/mol
  broken: C-C in CC(C=O)C=O 70.7, S-H in hydrogen sulfide (S) 90.9
  formed: C-S in CC(S)C=O 64.6, C-H in formaldehyde (C=O) 88.1